Effects of one substituent, calculated (gas phase, 298.15 K, ±0.03 eV):

Deprotonation enthalpy:

| substituent | molecule | product | deprotonation enthalpy (eV) |
| --- | --- | --- | --- |
| dimethylphosphino | CP(C)CSC(=O)CCCO | CP(C)CSC(=O)[CH-]CCO | 15.019 |
| silyl | O=C(CCCO)SC[SiH3] | O=C([CH-]CCO)SC[SiH3] | 15.122 |
| vinyl | C=CCSC(=O)CCCO | C=CCSC(=O)[CH-]CCO | 15.148 |
| oxiranyl | O=C(CCCO)SCC1CO1 | O=C([CH-]CCO)SCC1CO1 | 15.236 |
| H | CSC(=O)CCCO | CSC(=O)[CH-]CCO | 15.295 |
| 2-furyl | O=C(CCCO)SCc1ccco1 | O=C([CH-]CCO)SCc1ccco1 | 15.453 |

Hydration of the carbonyl group with O:

| substituent | molecule | product | reaction enthalpy (eV) |
| --- | --- | --- | --- |
| carbamoyl | NC(=O)CC(=O)CC1CCC1 | NC(=O)CC(O)(O)CC1CCC1 | -0.310 |
| methoxy | COCC(=O)CC1CCC1 | COCC(O)(O)CC1CCC1 | -0.301 |
| difluoromethyl | O=C(CC(F)F)CC1CCC1 | OC(O)(CC(F)F)CC1CCC1 | -0.287 |
| hydroxy | O=C(CO)CC1CCC1 | OCC(O)(O)CC1CCC1 | -0.267 |
| 4-methylphenyl | Cc1ccc(CC(=O)CC2CCC2)cc1 | Cc1ccc(CC(O)(O)CC2CCC2)cc1 | -0.247 |
| H | CC(=O)CC1CCC1 ((2-oxopropyl)cyclobutane) | CC(O)(O)CC1CCC1 | -0.218 |

| substituent | molecule | product | reaction enthalpy (eV) |
| --- | --- | --- | --- |
| nitro | CN(C)c1cccc(C(=O)C[N+](=O)[O-])c1 | CN(C)c1cccc(C(O)(O)C[N+](=O)[O-])c1 | -0.328 |
| methylsulfonyl | CN(C)c1cccc(C(=O)CS(C)(=O)=O)c1 | CN(C)c1cccc(C(O)(O)CS(C)(=O)=O)c1 | -0.310 |
| fluoro | CN(C)c1cccc(C(=O)CF)c1 | CN(C)c1cccc(C(O)(O)CF)c1 | -0.303 |
| dimethylamino | CN(C)CC(=O)c1cccc(N(C)C)c1 | CN(C)CC(O)(O)c1cccc(N(C)C)c1 | -0.295 |
| chloro | CN(C)c1cccc(C(=O)CCl)c1 | CN(C)c1cccc(C(O)(O)CCl)c1 | -0.287 |
| mercapto | CN(C)c1cccc(C(=O)CS)c1 | CN(C)c1cccc(C(O)(O)CS)c1 | -0.283 |
| methoxy | COCC(=O)c1cccc(N(C)C)c1 | COCC(O)(O)c1cccc(N(C)C)c1 | -0.282 |
| amino | CN(C)c1cccc(C(=O)CN)c1 | CN(C)c1cccc(C(O)(O)CN)c1 | -0.276 |
| bromo | CN(C)c1cccc(C(=O)CBr)c1 | CN(C)c1cccc(C(O)(O)CBr)c1 | -0.261 |
| methylthio | CSCC(=O)c1cccc(N(C)C)c1 | CSCC(O)(O)c1cccc(N(C)C)c1 | -0.238 |
| carbamoyl | CN(C)c1cccc(C(=O)CC(N)=O)c1 | CN(C)c1cccc(C(O)(O)CC(N)=O)c1 | -0.237 |
| aminomethyl | CN(C)c1cccc(C(=O)CCN)c1 | CN(C)c1cccc(C(O)(O)CCN)c1 | -0.232 |
| ethynyl | C#CCC(=O)c1cccc(N(C)C)c1 | C#CCC(O)(O)c1cccc(N(C)C)c1 | -0.227 |
| acetoxy | CC(=O)OCC(=O)c1cccc(N(C)C)c1 | CC(=O)OCC(O)(O)c1cccc(N(C)C)c1 | -0.213 |
| phenyl | CN(C)c1cccc(C(=O)Cc2ccccc2)c1 | CN(C)c1cccc(C(O)(O)Cc2ccccc2)c1 | -0.212 |
| hydroxy | CN(C)c1cccc(C(=O)CO)c1 | CN(C)c1cccc(C(O)(O)CO)c1 | -0.177 |
| trifluoromethyl | CN(C)c1cccc(C(=O)CC(F)(F)F)c1 | CN(C)c1cccc(C(O)(O)CC(F)(F)F)c1 | -0.171 |
| methyl | CCC(=O)c1cccc(N(C)C)c1 | CCC(O)(O)c1cccc(N(C)C)c1 | -0.120 |
| hydroxymethyl | CN(C)c1cccc(C(=O)CCO)c1 | CN(C)c1cccc(C(O)(O)CCO)c1 | -0.108 |
| isopropyl | CC(C)CC(=O)c1cccc(N(C)C)c1 | CC(C)CC(O)(O)c1cccc(N(C)C)c1 | -0.075 |